Calculated reaction thermochemistry (gas phase, 298.15 K, machine-learned potential, ±0.8 kcal/mol)

reaction: heat of reaction (kcal/mol); Gibbs energy of reaction (kcal/mol)
COCC#CCC(=O)OC + ClCl ⇌ COCC#CC(Cl)C(=O)OC + Cl: -22.2; -21.8
CC(=O)C1(P(C)C)CCCC([N+](=O)[O-])C1 + O ⇌ CP(C)C1(C(C)(O)O)CCCC([N+](=O)[O-])C1: 1.8; 14.6
CC(=O)c1cc(S)ccn1 + C ⇌ CC + O=Cc1cc(S)ccn1: 10.0; 9.4
O=C(O)CC(O)(O)Oc1ccccc1 + ClCl ⇌ O=C(O)C(Cl)C(O)(O)Oc1ccccc1 + Cl: -20.9; -19.7
CCOC(=O)CC(C)(C)C + ClCl ⇌ CC(Cl)OC(=O)CC(C)(C)C + Cl: -31.3; -30.6
COC(=O)c1ccc2ccc(C#N)cc2n1 + O ⇌ CO + N#Cc1ccc2ccc(C(=O)O)nc2c1: 2.4; 1.4